Bond dissociation enthalpy by substituent (computed, gas phase, 298.15 K, machine-learned potential, ±2 kJ/mol)

substituent: molecule, product, bond dissociation enthalpy (kJ/mol)
- tert-butyl: CC(C)(C)c1ccc(CC#N)cc1, CC(C)(C)c1c[c]c(CC#N)cc1 + [H], 470
- methoxy: COc1ccc(CC#N)cc1, COc1c[c]c(CC#N)cc1 + [H], 471
- methoxycarbonyl: COC(=O)c1ccc(CC#N)cc1, COC(=O)c1c[c]c(CC#N)cc1 + [H], 473
- H: cyanomethylbenzene (N#CCc1ccccc1), N#CCc1[c]cccc1 + [H], 473
- carbamoyl: N#CCc1ccc(C(N)=O)cc1, N#CCc1[c]cc(C(N)=O)cc1 + [H], 474
- fluoro: N#CCc1ccc(F)cc1, N#CCc1[c]cc(F)cc1 + [H], 474
- nitro: N#CCc1ccc([N+](=O)[O-])cc1, N#CCc1[c]cc([N+](=O)[O-])cc1 + [H], 477